Conformers, calculated (isolated molecules, atoms numbered as in the SMILES, hydrogens last, ±0.4 kJ/mol)

**C/N=C(\CC=O)C1CC1**

conformer: shape, energy above the lowest (kJ/mol)
- 1: N2-C3-C4-C5 85°; C3-C4-C5-O6 -121°; N2-C3-C7-C8 29°, 0.00
- 2: N2-C3-C4-C5 105°; C3-C4-C5-O6 115°; N2-C3-C7-C8 35°, 0.04
- 3: N2-C3-C4-C5 -103°; C3-C4-C5-O6 -116°; N2-C3-C7-C8 29°, 0.10

**CO[C@](S[C@H]1[C@H](C)CN[C@H]1C)(c1cnsn1)N(C)C**

- 1: C1-O2-C3-S4 -63°; O2-C3-S4-C5 -78°; C3-S4-C5-C6 68°; O2-C3-C12-C13 1°; O2-C3-N17-C18 57°, 0.00
- 2: C1-O2-C3-S4 -177°; O2-C3-S4-C5 -47°; C3-S4-C5-C6 91°; O2-C3-C12-C13 -179°; O2-C3-N17-C18 -50°, 8.13
- 3: C1-O2-C3-S4 73°; O2-C3-S4-C5 -158°; C3-S4-C5-C6 110°; O2-C3-C12-C13 -77°; O2-C3-N17-C18 -50°, 8.39
- 4: C1-O2-C3-S4 -37°; O2-C3-S4-C5 -175°; C3-S4-C5-C6 104°; O2-C3-C12-C13 27°; O2-C3-N17-C18 61°, 8.60
- 5: C1-O2-C3-S4 174°; O2-C3-S4-C5 25°; C3-S4-C5-C6 154°; O2-C3-C12-C13 -91°; O2-C3-N17-C18 -177°, 10.14

**CO[C@](S[C@@H]1[C@H](C)CN[C@H]1C)(c1cnsn1)N(C)C**

- 1: C1-O2-C3-S4 -67°; O2-C3-S4-C5 -62°; C3-S4-C5-C6 -162°; O2-C3-C12-C13 -13°; O2-C3-N17-C18 -174°, 0.00
- 2: C1-O2-C3-S4 -66°; O2-C3-S4-C5 -59°; C3-S4-C5-C6 -93°; O2-C3-C12-C13 6°; O2-C3-N17-C18 51°, 5.02
- 3: C1-O2-C3-S4 46°; O2-C3-S4-C5 165°; C3-S4-C5-C6 -97°; O2-C3-C12-C13 -12°; O2-C3-N17-C18 -53°, 8.59
- 4: C1-O2-C3-S4 176°; O2-C3-S4-C5 26°; C3-S4-C5-C6 -90°; O2-C3-C12-C13 67°; O2-C3-N17-C18 -53°, 10.21
- 5: C1-O2-C3-S4 63°; O2-C3-S4-C5 49°; C3-S4-C5-C6 -158°; O2-C3-C12-C13 152°; O2-C3-N17-C18 178°, 10.55

**CCc1cccc(C(=O)NC)c1**

- 1: C1-C2-C3-C4 -91°; C6-C7-C8-O9 -158°; C7-C8-N10-C11 176°, 0.00
- 2: C1-C2-C3-C4 86°; C6-C7-C8-O9 -157°; C7-C8-N10-C11 176°, 0.02
- 3: C1-C2-C3-C4 100°; C6-C7-C8-O9 -156°; C7-C8-N10-C11 176°, 0.07
- 4: C1-C2-C3-C4 -81°; C6-C7-C8-O9 22°; C7-C8-N10-C11 176°, 0.73
- 5: C1-C2-C3-C4 -92°; C6-C7-C8-O9 -23°; C7-C8-N10-C11 -176°, 0.89

**C=C[C@H](OC/C=C/SC)N(C)C**

- 1: C1-C2-C3-O4 5°; C2-C3-O4-C5 84°; C3-O4-C5-C6 -174°; O4-C5-C6-C7 -1°; C6-C7-S8-C9 -147°, 0.00
- 2: C1-C2-C3-O4 -135°; C2-C3-O4-C5 172°; C3-O4-C5-C6 -174°; O4-C5-C6-C7 5°; C6-C7-S8-C9 146°, 2.46
- 3: C1-C2-C3-O4 1°; C2-C3-O4-C5 140°; C3-O4-C5-C6 -81°; O4-C5-C6-C7 -5°; C6-C7-S8-C9 -149°, 4.59
- 4: C1-C2-C3-O4 -138°; C2-C3-O4-C5 169°; C3-O4-C5-C6 -177°; O4-C5-C6-C7 -124°; C6-C7-S8-C9 -178°, 4.60
- 5: C1-C2-C3-O4 -1°; C2-C3-O4-C5 169°; C3-O4-C5-C6 179°; O4-C5-C6-C7 2°; C6-C7-S8-C9 145°, 4.74

**C[Si](C)(C)[C@H]1CNCC[C@H]1S(N)(=O)=O**

- 1: C1-Si2-C5-C6 150°; C9-C10-S11-N12 178°; C10-S11-N12-H33 125°; Si2 on C5 axial; S11 on C10 equatorial, 0.00
- 2: C1-Si2-C5-C6 151°; C9-C10-S11-N12 -65°; C10-S11-N12-H33 -114°; Si2 on C5 axial; S11 on C10 equatorial, 0.02
- 3: C1-Si2-C5-C6 -83°; C9-C10-S11-N12 -65°; C10-S11-N12-H33 121°; Si2 on C5 axial; S11 on C10 equatorial, 5.36
- 4: C1-Si2-C5-C6 150°; C9-C10-S11-N12 179°; C10-S11-N12-H33 124°; Si2 on C5 axial; S11 on C10 equatorial, 6.38